Bond strengths (computed, isolated molecules, 298.15 K, some bonds left out, machine-learned potential, ±0.6 kcal/mol)

CS(=O)(=O)C1CCO1:

bond: radicals formed; bond dissociation enthalpy (kcal/mol)
- C-H: [CH2]S(=O)(=O)C1CCO1 + hydrogen atom ([H]); 104.6
- C-H: CS(=O)(=O)C1[CH]CO1 + hydrogen atom ([H]); 102.5
- C-H: CS(=O)(=O)C1C[CH]O1 + hydrogen atom ([H]); 98.2
- C-H: CS(=O)(=O)[C]1CCO1 + hydrogen atom ([H]); 96.7
- C-S: methyl radical ([CH3]) + O=[S](=O)C1CCO1; 71.3
- C-S: C[S](=O)=O + [CH]1CCO1; 69.1

C(=Cc1ccncc1)OCCc1ccccc1:

- C-C: [CH]=COCCc1ccccc1 + [c]1ccncc1; 118.2
- C-H: [c]1ccccc1CCOC=Cc1ccncc1 + hydrogen atom ([H]); 113.1
- C-H: [c]1cccc(CCOC=Cc2ccncc2)c1 + hydrogen atom ([H]); 113.0
- C-H: [c]1ccc(CCOC=Cc2ccncc2)cc1 + hydrogen atom ([H]); 112.9
- C-H: [c]1cnccc1C=COCCc1ccccc1 + hydrogen atom ([H]); 112.6
- C-H: [C](=Cc1ccncc1)OCCc1ccccc1 + hydrogen atom ([H]); 107.5
- C-H: [c]1cc(C=COCCc2ccccc2)ccn1 + hydrogen atom ([H]); 107.4
- C-H: [C](=COCCc1ccccc1)c1ccncc1 + hydrogen atom ([H]); 107.0
- C-C: [CH2]COC=Cc1ccncc1 + phenyl radical ([c]1ccccc1); 104.8
- C-O: [CH]=Cc1ccncc1 + [O]CCc1ccccc1; 101.9
- C-H: [CH](Cc1ccccc1)OC=Cc1ccncc1 + hydrogen atom ([H]); 98.0
- C-H: [CH](COC=Cc1ccncc1)c1ccccc1 + hydrogen atom ([H]); 90.4
- C-C: [CH2]OC=Cc1ccncc1 + benzyl radical ([CH2]c1ccccc1); 77.8
- C-O: [O]C=Cc1ccncc1 + [CH2]Cc1ccccc1; 61.4

O=C(CS)OCc1ccccc1:

- C-H: O=C(CS)OCc1[c]cccc1 + hydrogen atom ([H]); 112.8
- C-H: O=C(CS)OCc1cc[c]cc1 + hydrogen atom ([H]); 112.8
- C-H: O=C(CS)OCc1c[c]ccc1 + hydrogen atom ([H]); 112.8
- C-C: [CH2]OC(=O)CS + phenyl radical ([c]1ccccc1); 102.2
- C-O: O=[C]CS + [O]Cc1ccccc1; 99.3
- S-H: O=C(C[S])OCc1ccccc1 + hydrogen atom ([H]); 87.8
- C-H: O=C(CS)O[CH]c1ccccc1 + hydrogen atom ([H]); 86.9
- C-C: O=[C]OCc1ccccc1 + [CH2]S; 85.3
- C-H: O=C([CH]S)OCc1ccccc1 + hydrogen atom ([H]); 84.2
- C-O: [O]C(=O)CS + benzyl radical ([CH2]c1ccccc1); 76.9
- C-S: [CH2]C(=O)OCc1ccccc1 + sulfanyl radical ([SH]); 69.3

CC(C)(C)C1CC(=O)N(C(F)(F)F)C1:

- C-F: CC(C)(C)C1CC(=O)N([C](F)F)C1 + fluorine atom ([F]); 125.1
- C-H: [CH2]C(C)(C)C1CC(=O)N(C(F)(F)F)C1 + hydrogen atom ([H]); 102.5
- C-N: CC(C)(C)C1C[N]C(=O)C1 + F[C](F)F; 101.6
- C-H: CC(C)(C)[C]1CC(=O)N(C(F)(F)F)C1 + hydrogen atom ([H]); 96.2
- C-H: CC(C)(C)C1[CH]N(C(F)(F)F)C(=O)C1 + hydrogen atom ([H]); 94.6
- C-H: CC(C)(C)C1[CH]C(=O)N(C(F)(F)F)C1 + hydrogen atom ([H]); 94.3
- C-C: methyl radical ([CH3]) + C[C](C)C1CC(=O)N(C(F)(F)F)C1; 86.9
- C-C: tert-butyl radical (C[C](C)C) + O=C1C[CH]CN1C(F)(F)F; 84.6

COP(=O)(OC)Oc1ccc(CO)o1:

- C-H: COP(=O)(OC)Oc1[c]cc(CO)o1 + hydrogen atom ([H]); 122.3
- C-H: COP(=O)(OC)Oc1c[c]c(CO)o1 + hydrogen atom ([H]); 119.9
- O-P: methoxy radical (C[O]) + CO[P](=O)Oc1ccc(CO)o1; 112.4
- C-O: COP([O])(=O)OC + OCc1cc[c]o1; 110.8
- C-C: COP(=O)(OC)Oc1cc[c]o1 + [CH2]O; 108.9
- O-H: COP(=O)(OC)Oc1ccc(C[O])o1 + hydrogen atom ([H]); 106.7
- C-H: [CH2]OP(=O)(OC)Oc1ccc(CO)o1 + hydrogen atom ([H]); 100.6
- C-H: COP(=O)(OC)Oc1ccc([CH]O)o1 + hydrogen atom ([H]); 81.6
- C-O: [CH2]c1ccc(OP(=O)(OC)OC)o1 + hydroxyl radical ([OH]); 77.1
- C-O: methyl radical ([CH3]) + COP([O])(=O)Oc1ccc(CO)o1; 70.1
- O-P: CO[P](=O)OC + [O]c1ccc(CO)o1; 69.2

NC1CCN(N)C1:

- N-H: [NH]C1CCN(N)C1 + hydrogen atom ([H]); 100.1
- C-H: NC1[CH]CN(N)C1 + hydrogen atom ([H]); 97.7
- C-H: NC1C[CH]N(N)C1 + hydrogen atom ([H]); 91.7
- C-H: N[C]1CCN(N)C1 + hydrogen atom ([H]); 91.5
- C-H: NC1[CH]N(N)CC1 + hydrogen atom ([H]); 91.3
- C-N: amino radical ([NH2]) + NN1C[CH]CC1; 84.7
- N-H: [NH]N1CCC(N)C1 + hydrogen atom ([H]); 80.7
- N-N: NC1CC[N]C1 + amino radical ([NH2]); 60.5

CN(C)NCC(=O)O:

- C-O: CN(C)NC[C]=O + hydroxyl radical ([OH]); 110.0
- C-H: [CH2]N(C)NCC(=O)O + hydrogen atom ([H]); 95.3
- C-C: [CH2]NN(C)C + O=[C]O; 85.8
- N-H: CN(C)[N]CC(=O)O + hydrogen atom ([H]); 82.3
- C-H: CN(C)N[CH]C(=O)O + hydrogen atom ([H]); 80.8
- C-N: methyl radical ([CH3]) + C[N]NCC(=O)O; 64.2
- C-N: CN(C)[NH] + [CH2]C(=O)O; 61.3
- N-N: C[N]C + [NH]CC(=O)O; 61.2

NC(=O)c1cc2ccc(CO)cc2o1:

- C-H: NC(=O)c1[c]c2ccc(CO)cc2o1 + hydrogen atom ([H]); 121.6
- C-H: NC(=O)c1cc2ccc(CO)[c]c2o1 + hydrogen atom ([H]); 115.1
- C-H: NC(=O)c1cc2[c]cc(CO)cc2o1 + hydrogen atom ([H]); 113.7
- N-H: [NH]C(=O)c1cc2ccc(CO)cc2o1 + hydrogen atom ([H]); 113.5
- C-H: NC(=O)c1cc2c[c]c(CO)cc2o1 + hydrogen atom ([H]); 113.5
- C-C: N[C]=O + OCc1ccc2c[c]oc2c1; 109.5
- O-H: NC(=O)c1cc2ccc(C[O])cc2o1 + hydrogen atom ([H]); 104.7
- C-N: amino radical ([NH2]) + O=[C]c1cc2ccc(CO)cc2o1; 101.2
- C-C: NC(=O)c1cc2cc[c]cc2o1 + [CH2]O; 99.5
- C-H: NC(=O)c1cc2ccc([CH]O)cc2o1 + hydrogen atom ([H]); 81.7
- C-O: [CH2]c1ccc2cc(C(N)=O)oc2c1 + hydroxyl radical ([OH]); 80.2